Geometry and vibrations (calculated, isolated molecules, Å, at the energy minimum):

**CS(=O)(=O)[C@@H]1CNCCO1, C5H11NO3S**

21
C5H11NO3S
C 0.8116 0.9589 2.7024
S 0.7122 1.6117 1.0684
O 1.9927 2.1425 0.6976
O -0.4576 2.4329 0.9814
C 0.4755 0.1445 0.0583
C 0.2315 0.5601 -1.3821
N -0.0156 -0.6622 -2.1393
C -1.1922 -1.3453 -1.6150
C -0.9079 -1.7231 -0.1786
O -0.6119 -0.5633 0.5992
H 0.9818 1.8182 3.3470
H -0.1280 0.4717 2.9410
H 1.6486 0.2688 2.7601
H 1.4017 -0.4368 0.1321
H 1.1152 1.0634 -1.7692
H -0.6162 1.2558 -1.3985
H -0.1433 -0.4368 -3.1157
H -2.0931 -0.7181 -1.6442
H -1.3747 -2.2478 -2.1974
H -1.7720 -2.1829 0.2937
H -0.0584 -2.4122 -0.1413

Harmonic vibrations (cm^-1): 56, 102, 150, 186, 245, 252, 267, 312, 348, 392, 447, 487, 506, 543, 570, 768, 793, 834, 874, 910, 959, 976, 980, 1009, 1095, 1101, 1131, 1144, 1176, 1185, 1237, 1253, 1285, 1312, 1348, 1358, 1367, 1382, 1403, 1436, 1457, 1465, 1485, 1495, 1500, 1509, 2977, 2998, 3022, 3022, 3066, 3095, 3116, 3129, 3170, 3188, 3546
Zero-point energy: 457 kJ/mol
Entropy at 298.15 K (vibrations below 60 cm^-1 counted as 60): 408.6 J/(mol K)
Rotational constants (GHz): 2.367, 0.821, 0.718

**CS(=O)(=O)N1CCO[C@@H](Br)C1, C5H10BrNO3S**

21
C5H10BrNO3S
C -2.5218 -0.9031 -0.3620
S -1.8266 0.5051 0.4477
O -2.2196 1.6603 -0.2893
O -2.0988 0.3771 1.8414
N -0.2028 0.3645 0.2722
C 0.4884 -0.6678 1.0419
C 1.9512 -0.2827 1.1123
O 2.4959 -0.1311 -0.1965
C 1.8236 0.8824 -0.8861
Br 2.6587 1.0523 -2.6165
C 0.3548 0.5547 -1.0660
H -3.6005 -0.8274 -0.2543
H -2.2485 -0.8799 -1.4138
H -2.1599 -1.8066 0.1218
H 0.0556 -0.7070 2.0380
H 0.3951 -1.6486 0.5605
H 2.5367 -1.0622 1.5914
H 2.0601 0.6523 1.6697
H 1.9475 1.8446 -0.3857
H -0.1627 1.3763 -1.5522
H 0.2736 -0.3534 -1.6746

Harmonic vibrations (cm^-1): 52, 77, 118, 144, 205, 221, 249, 269, 284, 330, 340, 385, 475, 486, 513, 526, 564, 716, 790, 808, 885, 929, 975, 978, 1000, 1002, 1092, 1102, 1142, 1155, 1202, 1208, 1233, 1257, 1309, 1341, 1356, 1359, 1389, 1400, 1412, 1422, 1462, 1470, 1488, 1497, 1503, 2996, 3006, 3030, 3060, 3064, 3136, 3137, 3150, 3167, 3168
Zero-point energy: 431 kJ/mol
Entropy at 298.15 K (vibrations below 60 cm^-1 counted as 60): 444.3 J/(mol K)
Rotational constants (GHz): 1.485, 0.350, 0.307

**CS(=O)(=O)N1CCO[C@@H](CN)C1, C6H14N2O3S**

26
C6H14N2O3S
C 1.5501 0.9334 2.8200
S 1.4154 -0.6820 2.1142
O 2.6685 -0.9850 1.5037
O 0.8440 -1.5331 3.1062
N 0.3173 -0.5592 0.9073
C -1.0804 -0.3507 1.2808
C -1.9399 -0.7236 0.0905
O -1.5819 0.0367 -1.0485
C -0.2323 -0.1981 -1.4243
C 0.0302 0.6208 -2.6751
N -0.8288 0.3102 -3.8053
C 0.7044 0.1840 -0.2912
H 0.5844 1.2289 3.2212
H 1.8921 1.6284 2.0578
H 2.2827 0.8658 3.6200
H -1.3109 -0.9827 2.1348
H -1.2652 0.6993 1.5407
H -2.9858 -0.5066 0.2956
H -1.8259 -1.7917 -0.1208
H -0.1045 -1.2681 -1.6376
H -0.1003 1.6754 -2.4256
H 1.0706 0.4845 -2.9734
H -1.7950 0.3599 -3.5094
H -0.6695 -0.6392 -4.1164
H 1.7303 -0.0747 -0.5416
H 0.6304 1.2672 -0.1238

Harmonic vibrations (cm^-1): 55, 73, 108, 142, 158, 204, 214, 242, 276, 289, 316, 340, 359, 391, 475, 492, 502, 525, 533, 608, 733, 802, 809, 886, 893, 931, 973, 976, 995, 1013, 1051, 1094, 1119, 1134, 1150, 1167, 1202, 1212, 1223, 1259, 1301, 1314, 1348, 1354, 1370, 1387, 1403, 1406, 1409, 1420, 1429, 1462, 1470, 1485, 1492, 1498, 1504, 1670, 2974, 2988, 2989, 3020, 3045, 3061, 3094, 3119, 3130, 3133, 3167, 3167, 3502, 3588
Zero-point energy: 578 kJ/mol
Entropy at 298.15 K (vibrations below 60 cm^-1 counted as 60): 458.8 J/(mol K)
Rotational constants (GHz): 1.763, 0.469, 0.414

**CS(=O)(=O)N1CCO[C@@H]([N+](=O)[O-])C1, C5H10N2O5S**

23
C5H10N2O5S
C -1.1437 -2.5017 -0.1703
S -0.1334 -1.7968 1.0861
O -0.9443 -1.6141 2.2493
O 1.0926 -2.5234 1.1618
N 0.2322 -0.3225 0.4230
C 1.5880 0.1943 0.6302
C 1.8134 1.2735 -0.4039
O 0.8024 2.2916 -0.3444
C -0.4872 1.8314 -0.3463
N -0.8979 1.3173 -1.7451
O -0.1196 1.4558 -2.6651
O -2.0122 0.8212 -1.8183
C -0.7565 0.7231 0.6520
H -0.5398 -2.6483 -1.0595
H -1.9785 -1.8360 -0.3735
H -1.5046 -3.4492 0.2217
H 2.3022 -0.6122 0.4926
H 1.6959 0.5983 1.6421
H 1.8245 0.8413 -1.4034
H 2.7482 1.7957 -0.2226
H -1.1481 2.6795 -0.1822
H -0.6709 1.1394 1.6598
H -1.7628 0.3418 0.5161

Harmonic vibrations (cm^-1): 40, 51, 54, 135, 182, 205, 224, 279, 296, 322, 333, 344, 409, 463, 479, 508, 522, 540, 608, 626, 707, 800, 829, 857, 874, 950, 984, 987, 994, 1008, 1057, 1109, 1136, 1192, 1206, 1217, 1270, 1301, 1324, 1349, 1365, 1367, 1377, 1395, 1398, 1412, 1428, 1460, 1464, 1492, 1507, 1514, 1623, 3017, 3038, 3067, 3081, 3122, 3145, 3149, 3160, 3168, 3185
Zero-point energy: 465 kJ/mol
Entropy at 298.15 K (vibrations below 60 cm^-1 counted as 60): 459.0 J/(mol K)
Rotational constants (GHz): 1.241, 0.553, 0.469